Geometry (computed, isolated molecules, Å, at the energy minimum)

37
C16H15BrN2O2S
H 4.4495 2.4179 1.5296
H -2.0062 -0.3492 2.5060
H -2.6857 -3.5044 0.6823
C -1.7186 0.3619 -0.4350
N 3.0735 1.3841 0.4125
O -1.5166 1.5240 -1.1363
H -3.7075 -2.1116 2.2554
C 5.2685 0.5448 0.8396
C -2.0792 3.8103 -0.8595
C -2.0435 4.9408 -1.2743
O 3.5196 -1.8708 -1.1868
C 3.7446 -0.7440 -0.4738
H -4.2019 -1.4647 0.7042
H 6.2324 0.6891 1.3047
C 2.8069 0.2815 -0.2934
C -1.9840 -2.1211 -0.7667
C 1.4270 0.2362 -0.8747
N -2.6557 2.0324 0.7103
C -2.3054 -2.4817 0.6843
C -3.3430 -1.5916 1.3683
H -3.6247 0.3040 2.3551
H -1.4649 -2.9584 -1.2357
C 4.2757 1.5108 0.9675
H -2.9178 -1.9747 -1.3148
H 0.9109 1.1538 -0.6161
C -2.4087 0.6669 0.6945
C -2.8406 -0.2205 1.8103
S 0.5332 -1.1988 -0.2796
C -2.1126 2.4777 -0.3796
H -1.3876 -2.4996 1.2790
Br 1.5293 0.2886 -2.8555
H 2.6135 -1.8859 -1.5177
H -0.9706 -0.7345 -2.0607
H 5.7317 -1.3803 -0.0273
H -2.0143 5.9394 -1.6337
C 4.9993 -0.5977 0.1078
C -1.1265 -0.8750 -0.9904

Structure: C#Cc1nc2c(o1)[C@@H](S[C@H](Br)c1ncccc1O)CCCC2

44
C20H21N3
C 1.9450 2.1160 -1.3206
C -1.3846 3.7226 -1.8473
C 1.2979 1.9644 2.0937
C -4.6555 -1.5352 1.6021
C 0.6604 -0.7845 -1.3238
N -2.9772 1.1528 -0.1903
C -2.4616 -1.2332 2.5791
H 2.5387 1.6688 -2.1047
H 1.7853 3.1857 -1.3566
C -3.6680 -1.8858 2.5517
C 3.0026 -0.6011 -0.4439
H -3.8693 -2.6769 3.2599
H 0.3692 -0.6497 -3.3440
C 2.3861 -2.7118 -1.6818
H 4.0979 -2.4650 -0.3962
C 1.0640 -2.0449 -1.9953
H 1.2023 -0.4710 0.6848
H 0.6848 2.3988 2.8824
H 2.2248 -3.7813 -1.5408
H 0.2603 -2.7034 -2.3010
C -2.2017 -0.2011 1.6512
H -5.1624 -0.2434 -0.0407
H 3.0387 -2.5958 -2.5490
C -1.5798 2.8196 -1.0717
C -1.8074 1.7523 -0.1411
H 3.5920 -0.1903 0.3772
C 3.0634 -2.1234 -0.4450
C 0.5792 2.0318 0.7489
N 1.1486 -0.7523 -2.7056
H 1.5127 0.9360 2.3754
C 1.4034 1.3785 -0.3487
H -1.2201 4.5108 -2.5394
H -0.4034 -0.6275 -1.1782
H 2.2353 2.5141 2.0287
C -3.1896 0.1526 0.7063
H -1.6904 -1.4823 3.2939
C -4.4252 -0.5342 0.6937
C 1.5564 -0.1275 -0.2923
H 0.4370 3.0774 0.4711
N -0.9952 0.4320 1.6788
H 2.5640 -2.4953 0.4545
H -5.5985 -2.0630 1.5967
C -0.7830 1.3811 0.8015
H 3.4228 -0.2153 -1.3735

Structure: C#Cc1nc2ccccc2nc1[C@@H](C)C(=C)[C@@H]1CCC[C@@H]2N[C@@H]21